## Bond dissociation enthalpy by substituent (computed, isolated molecules, 298.15 K, from a machine-learned potential, ±0.5 kcal/mol)

substituent: molecule; product; bond dissociation enthalpy (kcal/mol)
tert-butyl: CC(C)(C)CNS(=O)(=O)c1cccc(S)c1; CC(C)(C)C[NH] + O=[S](=O)c1cccc(S)c1; 74.7
dimethylamino: CN(C)CNS(=O)(=O)c1cccc(S)c1; CN(C)C[NH] + O=[S](=O)c1cccc(S)c1; 74.4
vinyl: C=CCNS(=O)(=O)c1cccc(S)c1; C=CC[NH] + O=[S](=O)c1cccc(S)c1; 75.0
isopropyl: CC(C)CNS(=O)(=O)c1cccc(S)c1; CC(C)C[NH] + O=[S](=O)c1cccc(S)c1; 74.7
acetyl: CC(=O)CNS(=O)(=O)c1cccc(S)c1; CC(=O)C[NH] + O=[S](=O)c1cccc(S)c1; 75.6
trifluoromethyl: O=S(=O)(NCC(F)(F)F)c1cccc(S)c1; O=[S](=O)c1cccc(S)c1 + [NH]CC(F)(F)F; 73.7
H: CNS(=O)(=O)c1cccc(S)c1; C[NH] + O=[S](=O)c1cccc(S)c1; 74.6
nitro: O=[N+]([O-])CNS(=O)(=O)c1cccc(S)c1; [NH]C[N+](=O)[O-] + O=[S](=O)c1cccc(S)c1; 73.6
aminomethyl: NCCNS(=O)(=O)c1cccc(S)c1; [NH]CCN + O=[S](=O)c1cccc(S)c1; 75.8
chloro: O=S(=O)(NCCl)c1cccc(S)c1; O=[S](=O)c1cccc(S)c1 + [NH]CCl; 74.2
cyano: N#CCNS(=O)(=O)c1cccc(S)c1; N#CC[NH] + O=[S](=O)c1cccc(S)c1; 73.9
acetamido: CC(=O)NCNS(=O)(=O)c1cccc(S)c1; CC(=O)NC[NH] + O=[S](=O)c1cccc(S)c1; 78.0
phenyl: O=S(=O)(NCc1ccccc1)c1cccc(S)c1; O=[S](=O)c1cccc(S)c1 + [NH]Cc1ccccc1; 76.9
methyl: CCNS(=O)(=O)c1cccc(S)c1; CC[NH] + O=[S](=O)c1cccc(S)c1; 74.7
carboxy: O=C(O)CNS(=O)(=O)c1cccc(S)c1; [NH]CC(=O)O + O=[S](=O)c1cccc(S)c1; 73.4
methylsulfonyl: CS(=O)(=O)CNS(=O)(=O)c1cccc(S)c1; CS(=O)(=O)C[NH] + O=[S](=O)c1cccc(S)c1; 74.2
ethyl: CCCNS(=O)(=O)c1cccc(S)c1; CCC[NH] + O=[S](=O)c1cccc(S)c1; 74.7
methoxy: COCNS(=O)(=O)c1cccc(S)c1; COC[NH] + O=[S](=O)c1cccc(S)c1; 74.4
amino: NCNS(=O)(=O)c1cccc(S)c1; [NH]CN + O=[S](=O)c1cccc(S)c1; 73.4
fluoro: O=S(=O)(NCF)c1cccc(S)c1; O=[S](=O)c1cccc(S)c1 + [NH]CF; 73.9
carbamoyl: NC(=O)CNS(=O)(=O)c1cccc(S)c1; [NH]CC(N)=O + O=[S](=O)c1cccc(S)c1; 73.2
acetoxy: CC(=O)OCNS(=O)(=O)c1cccc(S)c1; CC(=O)OC[NH] + O=[S](=O)c1cccc(S)c1; 78.7
mercapto: O=S(=O)(NCS)c1cccc(S)c1; O=[S](=O)c1cccc(S)c1 + [NH]CS; 72.8
methylthio: CSCNS(=O)(=O)c1cccc(S)c1; CSC[NH] + O=[S](=O)c1cccc(S)c1; 74.2
hydroxy: O=S(=O)(NCO)c1cccc(S)c1; O=[S](=O)c1cccc(S)c1 + [NH]CO; 75.8
bromo: O=S(=O)(NCBr)c1cccc(S)c1; O=[S](=O)c1cccc(S)c1 + [NH]CBr; 74.6
hydroxymethyl: O=S(=O)(NCCO)c1cccc(S)c1; O=[S](=O)c1cccc(S)c1 + [NH]CCO; 74.4
cyclopropyl: O=S(=O)(NCC1CC1)c1cccc(S)c1; O=[S](=O)c1cccc(S)c1 + [NH]CC1CC1; 75.2
ethynyl: C#CCNS(=O)(=O)c1cccc(S)c1; C#CC[NH] + O=[S](=O)c1cccc(S)c1; 74.7
formyl: O=CCNS(=O)(=O)c1cccc(S)c1; [NH]CC=O + O=[S](=O)c1cccc(S)c1; 74.3
methoxycarbonyl: COC(=O)CNS(=O)(=O)c1cccc(S)c1; COC(=O)C[NH] + O=[S](=O)c1cccc(S)c1; 74.7

amino: NCNCO; NC[N]CO + [H]; 97.9
phenyl: OCNCc1ccccc1; OC[N]Cc1ccccc1 + [H]; 96.7
methylsulfonyl: CS(=O)(=O)CNCO; CS(=O)(=O)C[N]CO + [H]; 97.5
ethynyl: C#CCNCO; C#CC[N]CO + [H]; 98.6
dimethylamino: CN(C)CNCO; CN(C)C[N]CO + [H]; 99.9
carboxy: O=C(O)CNCO; O=C(O)C[N]CO + [H]; 99.0
nitro: O=[N+]([O-])CNCO; O=[N+]([O-])C[N]CO + [H]; 102.9
trifluoromethyl: OCNCC(F)(F)F; OC[N]CC(F)(F)F + [H]; 97.8
acetamido: CC(=O)NCNCO; CC(=O)NC[N]CO + [H]; 101.1
mercapto: OCNCS; OC[N]CS + [H]; 97.3
acetyl: CC(=O)CNCO; CC(=O)C[N]CO + [H]; 97.2
methyl: CCNCO; CC[N]CO + [H]; 95.7
bromo: OCNCBr; OC[N]CBr + [H]; 102.3
chloro: OCNCCl; OC[N]CCl + [H]; 103.5
isopropyl: CC(C)CNCO; CC(C)C[N]CO + [H]; 95.1
hydroxy: OCNCO; OC[N]CO + [H]; 100.4
tert-butyl: CC(C)(C)CNCO; CC(C)(C)C[N]CO + [H]; 94.9
benzyl: OCNCCc1ccccc1; OC[N]CCc1ccccc1 + [H]; 96.4
carbamoyl: NC(=O)CNCO; NC(=O)C[N]CO + [H]; 96.6
methylthio: CSCNCO; CSC[N]CO + [H]; 96.9
hydroxymethyl: OCCNCO; OCC[N]CO + [H]; 96.3
aminomethyl: NCCNCO; NCC[N]CO + [H]; 98.1
methoxy: COCNCO; COC[N]CO + [H]; 101.1
H: CNCO; C[N]CO + [H]; 95.6
vinyl: C=CCNCO; C=CC[N]CO + [H]; 96.6
formyl: O=CCNCO; O=CC[N]CO + [H]; 99.0
cyano: N#CCNCO; N#CC[N]CO + [H]; 99.1
cyclopropyl: OCNCC1CC1; OC[N]CC1CC1 + [H]; 96.1
acetoxy: CC(=O)OCNCO; CC(=O)OC[N]CO + [H]; 101.2
methoxycarbonyl: COC(=O)CNCO; COC(=O)C[N]CO + [H]; 98.6
fluoro: OCNCF; OC[N]CF + [H]; 102.5
ethyl: CCCNCO; CCC[N]CO + [H]; 95.4

hydroxy: C#Cc1nc(O)c[nH]1; C#Cc1nc(O)[c][nH]1 + [H]; 117.8
cyclopropyl: C#Cc1nc(C2CC2)c[nH]1; C#Cc1nc(C2CC2)[c][nH]1 + [H]; 119.9
formyl: C#Cc1nc(C=O)c[nH]1; C#Cc1nc(C=O)[c][nH]1 + [H]; 121.7
isopropyl: C#Cc1nc(C(C)C)c[nH]1; C#Cc1nc(C(C)C)[c][nH]1 + [H]; 120.2
ethyl: C#Cc1nc(CC)c[nH]1; C#Cc1nc(CC)[c][nH]1 + [H]; 120.2
H: C#Cc1ncc[nH]1; C#Cc1nc[c][nH]1 + [H]; 120.3
chloro: C#Cc1nc(Cl)c[nH]1; C#Cc1nc(Cl)[c][nH]1 + [H]; 122.0
hydroxymethyl: C#Cc1nc(CO)c[nH]1; C#Cc1nc(CO)[c][nH]1 + [H]; 120.7
bromo: C#Cc1nc(Br)c[nH]1; C#Cc1nc(Br)[c][nH]1 + [H]; 122.0
tert-butyl: C#Cc1nc(C(C)(C)C)c[nH]1; C#Cc1nc(C(C)(C)C)[c][nH]1 + [H]; 119.9
acetyl: C#Cc1nc(C(C)=O)c[nH]1; C#Cc1nc(C(C)=O)[c][nH]1 + [H]; 121.7
methyl: C#Cc1nc(C)c[nH]1; C#Cc1nc(C)[c][nH]1 + [H]; 120.2
amino: C#Cc1nc(N)c[nH]1; C#Cc1nc(N)[c][nH]1 + [H]; 111.1
vinyl: C#Cc1nc(C=C)c[nH]1; C#Cc1nc(C=C)[c][nH]1 + [H]; 120.2
methylthio: C#Cc1nc(SC)c[nH]1; C#Cc1nc(SC)[c][nH]1 + [H]; 121.2
aminomethyl: C#Cc1nc(CN)c[nH]1; C#Cc1nc(CN)[c][nH]1 + [H]; 120.3
benzyl: C#Cc1nc(Cc2ccccc2)c[nH]1; C#Cc1nc(Cc2ccccc2)[c][nH]1 + [H]; 120.4
methylsulfonyl: C#Cc1nc(S(C)(=O)=O)c[nH]1; C#Cc1nc(S(C)(=O)=O)[c][nH]1 + [H]; 122.9
ethynyl: C#Cc1c[nH]c(C#C)n1; C#Cc1[c][nH]c(C#C)n1 + [H]; 121.1
carboxy: C#Cc1nc(C(=O)O)c[nH]1; C#Cc1nc(C(=O)O)[c][nH]1 + [H]; 122.5
trifluoromethyl: C#Cc1nc(C(F)(F)F)c[nH]1; C#Cc1nc(C(F)(F)F)[c][nH]1 + [H]; 121.8
carbamoyl: C#Cc1nc(C(N)=O)c[nH]1; C#Cc1nc(C(N)=O)[c][nH]1 + [H]; 122.2
phenyl: C#Cc1nc(-c2ccccc2)c[nH]1; C#Cc1nc(-c2ccccc2)[c][nH]1 + [H]; 119.8
nitro: C#Cc1nc([N+](=O)[O-])c[nH]1; C#Cc1nc([N+](=O)[O-])[c][nH]1 + [H]; 122.9
fluoro: C#Cc1nc(F)c[nH]1; C#Cc1nc(F)[c][nH]1 + [H]; 122.4
methoxycarbonyl: C#Cc1nc(C(=O)OC)c[nH]1; C#Cc1nc(C(=O)OC)[c][nH]1 + [H]; 121.7
acetamido: C#Cc1nc(NC(C)=O)c[nH]1; C#Cc1nc(NC(C)=O)[c][nH]1 + [H]; 122.4
acetoxy: C#Cc1nc(OC(C)=O)c[nH]1; C#Cc1nc(OC(C)=O)[c][nH]1 + [H]; 121.6
methoxy: C#Cc1nc(OC)c[nH]1; C#Cc1nc(OC)[c][nH]1 + [H]; 117.4
cyano: C#Cc1nc(C#N)c[nH]1; C#Cc1nc(C#N)[c][nH]1 + [H]; 121.7
dimethylamino: C#Cc1nc(N(C)C)c[nH]1; C#Cc1nc(N(C)C)[c][nH]1 + [H]; 107.9
mercapto: C#Cc1nc(S)c[nH]1; C#Cc1nc(S)[c][nH]1 + [H]; 121.2